## Calculated conformers (gas phase, atoms numbered as in the SMILES, hydrogens last, ±0.1 kcal/mol)

### F[C@H]1SC[C@H]2COCC[C@H]21

conformer	shape	relative energy (kcal/mol)
1	C4 on C5 equatorial; C2 on C10 axial	0.00
2	C4 on C5 axial; C2 on C10 equatorial	0.55
3	differs in other angles	4.52
4	differs in other angles	4.79

### F[C@H]1SC[C@H]2COCC[C@@H]21

conformer	shape	relative energy (kcal/mol)
1	C4 on C5 equatorial; C2 on C10 equatorial	0.00
2	differs in other angles	5.59

### F[C@H]1SC[C@@H]2COCC[C@H]21

conformer	shape	relative energy (kcal/mol)
1	C4 on C5 equatorial; C2 on C10 equatorial	0.00
2	differs in other angles	5.32

### C(#C[C@H]1CCC[C@H]2CCCCCC[C@@H]21)C1CCCC1

conformer	shape	relative energy (kcal/mol)
1	C2 on C3 equatorial; C8 on C7 equatorial; C13 on C14 equatorial	0.00
2	C2 on C3 equatorial; C8 on C7 equatorial; C13 on C14 equatorial	2.80
3	differs in other angles	5.01
4	differs in other angles	5.46
5	differs in other angles	5.77

### C(#C[C@H]1CCC[C@@H]2CCCCCC[C@H]21)C1CCCC1

conformer	shape	relative energy (kcal/mol)
1	C2 on C3 axial; C8 on C7 equatorial; C13 on C14 equatorial	0.00
2	differs in other angles	5.59
3	differs in other angles	7.58
4	C2 on C3 axial; C8 on C7 equatorial; C13 on C14 equatorial	7.70
5	differs in other angles	8.31

### C(#C[C@H]1CCC[C@@H]2CCCCCC[C@@H]21)C1CCCC1

conformer	shape	relative energy (kcal/mol)
1	C2 on C3 equatorial; C8 on C7 axial; C13 on C14 equatorial	0.00
2	C2 on C3 axial; C8 on C7 equatorial; C13 on C14 axial	0.18
3	C2 on C3 axial; C8 on C7 equatorial; C13 on C14 axial	2.03
4	differs in other angles	4.81
5	differs in other angles	6.96